## Conformers of N[C@H](OC(F)(F)F)[C@H]1CS1, calculated (gas phase, atoms numbered as in the SMILES, hydrogens last, ±0.1 kcal/mol)

conformer: shape | relative energy (kcal/mol)
1: H11-N1-C2-O3 61°; N1-C2-O3-C4 93°; C2-O3-C4-F5 -54°; N1-C2-C8-C9 -36° | 0.00
2: H11-N1-C2-O3 -64°; N1-C2-O3-C4 99°; C2-O3-C4-F5 -55°; N1-C2-C8-C9 -160° | 1.83
3: H11-N1-C2-O3 -53°; N1-C2-O3-C4 -75°; C2-O3-C4-F5 167°; N1-C2-C8-C9 -44° | 2.94
4: H11-N1-C2-O3 165°; N1-C2-O3-C4 100°; C2-O3-C4-F5 66°; N1-C2-C8-C9 -159° | 3.75
5: H11-N1-C2-O3 68°; N1-C2-O3-C4 -80°; C2-O3-C4-F5 42°; N1-C2-C8-C9 -162° | 3.96